Bond lengths and angles (calculated, gas phase, atoms numbered as in the SMILES, hydrogens last)

C1C[C@@H]2[C@@H](CN1)CO[C@@H]1CO[C@H]21

| bond | length (Å) |
| --- | --- |
| C1-C2 | 1.522 |
| C2-C3 | 1.523 |
| C3-C4 | 1.524 |
| C4-C5 | 1.519 |
| C5-N6 | 1.458 |
| C4-C7 | 1.515 |
| C7-O8 | 1.420 |
| O8-C9 | 1.412 |
| C9-C10 | 1.526 |
| C10-O11 | 1.447 |
| O11-C12 | 1.446 |
| N6-C1 | 1.459 |
| C12-C9 | 1.540 |
| C12-C3 | 1.506 |

| angle | value (degrees) |
| --- | --- |
| C2-C1-N6 | 109.8 |
| C1-C2-C3 | 109.3 |
| C2-C3-C4 | 110.8 |
| C2-C3-C12 | 113.8 |
| C4-C3-C12 | 110.8 |
| C3-C4-C5 | 109.3 |
| C3-C4-C7 | 108.6 |
| C5-C4-C7 | 113.9 |
| C4-C5-N6 | 108.8 |
| C5-N6-C1 | 112.1 |
| C4-C7-O8 | 110.3 |
| C7-O8-C9 | 114.9 |
| O8-C9-C10 | 109.3 |
| O8-C9-C12 | 115.5 |

C1C[C@@H]2[C@H](CN1)CO[C@@H]1CO[C@@H]21

| bond | length (Å) |
| --- | --- |
| C1-C2 | 1.525 |
| C2-C3 | 1.538 |
| C3-C4 | 1.561 |
| C4-C5 | 1.542 |
| C5-N6 | 1.461 |
| C4-C7 | 1.544 |
| C7-O8 | 1.434 |
| O8-C9 | 1.400 |
| C9-C10 | 1.526 |
| C10-O11 | 1.466 |
| O11-C12 | 1.460 |
| N6-C1 | 1.456 |
| C12-C9 | 1.498 |
| C12-C3 | 1.502 |

| angle | value (degrees) |
| --- | --- |
| C2-C1-N6 | 108.0 |
| C1-C2-C3 | 111.8 |
| C2-C3-C4 | 112.0 |
| C2-C3-C12 | 117.5 |
| C4-C3-C12 | 100.6 |
| C3-C4-C5 | 112.0 |
| C3-C4-C7 | 114.2 |
| C5-C4-C7 | 109.1 |
| C4-C5-N6 | 111.8 |
| C5-N6-C1 | 111.4 |
| C4-C7-O8 | 114.8 |
| C7-O8-C9 | 103.8 |
| O8-C9-C10 | 129.9 |
| O8-C9-C12 | 114.2 |

C1C[C@@H]2[C@@H]3NCN[C@@H]3CO[C@@H]2CN1

| bond | length (Å) |
| --- | --- |
| C1-C2 | 1.528 |
| C2-C3 | 1.528 |
| C3-C4 | 1.533 |
| C4-N5 | 1.473 |
| N5-C6 | 1.463 |
| C6-N7 | 1.464 |
| N7-C8 | 1.468 |
| C8-C9 | 1.521 |
| C9-O10 | 1.419 |
| O10-C11 | 1.428 |
| C11-C12 | 1.522 |
| C12-N13 | 1.455 |
| N13-C1 | 1.460 |
| C11-C3 | 1.524 |
| C8-C4 | 1.563 |

| angle | value (degrees) |
| --- | --- |
| C2-C1-N13 | 113.8 |
| C1-C2-C3 | 109.4 |
| C2-C3-C4 | 116.8 |
| C2-C3-C11 | 111.0 |
| C4-C3-C11 | 108.4 |
| C3-C4-N5 | 114.0 |
| C3-C4-C8 | 112.4 |
| N5-C4-C8 | 105.7 |
| C4-N5-C6 | 104.7 |
| N5-C6-N7 | 108.2 |
| C6-N7-C8 | 103.5 |
| N7-C8-C9 | 108.4 |
| N7-C8-C4 | 106.0 |
| C9-C8-C4 | 112.5 |

C1C[C@@H]2[C@H]3NCN[C@@H]3CO[C@@H]2CN1

| bond | length (Å) |
| --- | --- |
| C1-C2 | 1.522 |
| C2-C3 | 1.530 |
| C3-C4 | 1.529 |
| C4-N5 | 1.468 |
| N5-C6 | 1.492 |
| C6-N7 | 1.467 |
| N7-C8 | 1.459 |
| C8-C9 | 1.517 |
| C9-O10 | 1.430 |
| O10-C11 | 1.431 |
| C11-C12 | 1.521 |
| C12-N13 | 1.453 |
| N13-C1 | 1.458 |
| C11-C3 | 1.544 |
| C8-C4 | 1.518 |

| angle | value (degrees) |
| --- | --- |
| C2-C1-N13 | 112.3 |
| C1-C2-C3 | 112.9 |
| C2-C3-C4 | 110.6 |
| C2-C3-C11 | 112.5 |
| C4-C3-C11 | 106.7 |
| C3-C4-N5 | 118.4 |
| C3-C4-C8 | 111.0 |
| N5-C4-C8 | 102.4 |
| C4-N5-C6 | 105.5 |
| N5-C6-N7 | 108.4 |
| C6-N7-C8 | 100.5 |
| N7-C8-C9 | 117.8 |
| N7-C8-C4 | 104.4 |
| C9-C8-C4 | 109.0 |

C1C[C@@H]2[C@@H]3CC[C@@H]3NC[C@H]2N1

| bond | length (Å) |
| --- | --- |
| C1-C2 | 1.558 |
| C2-C3 | 1.524 |
| C3-C4 | 1.508 |
| C4-C5 | 1.547 |
| C5-C6 | 1.548 |
| C6-C7 | 1.544 |
| C7-N8 | 1.460 |
| N8-C9 | 1.462 |
| C9-C10 | 1.509 |
| C10-N11 | 1.461 |
| N11-C1 | 1.485 |
| C10-C3 | 1.522 |
| C7-C4 | 1.552 |

| angle | value (degrees) |
| --- | --- |
| C2-C1-N11 | 107.9 |
| C1-C2-C3 | 102.5 |
| C2-C3-C4 | 121.7 |
| C2-C3-C10 | 101.4 |
| C4-C3-C10 | 112.6 |
| C3-C4-C5 | 124.0 |
| C3-C4-C7 | 114.5 |
| C5-C4-C7 | 88.2 |
| C4-C5-C6 | 87.4 |
| C5-C6-C7 | 88.4 |
| C6-C7-N8 | 109.4 |
| C6-C7-C4 | 87.4 |
| N8-C7-C4 | 110.8 |
| C7-N8-C9 | 116.1 |